Computed isomers of C12H16N5O2P (gas phase, 298.15 K, ±0.3 kcal/mol)

{"isomer": "CP(C)/C=C\\C(=C/n1nccn1)CCOc1nnco1", "enthalpy_above_the_lowest_of_these_kcal_per_mol": 5.4}
{"isomer": "CP(C)/C=C\\C(=C\\n1nccn1)CCOc1nnco1", "enthalpy_above_the_lowest_of_these_kcal_per_mol": 3.3}
{"isomer": "CP(C)/C=C/C(=C/n1nccn1)CCOc1nnco1", "enthalpy_above_the_lowest_of_these_kcal_per_mol": 0.0}
{"isomer": "CP(C)/C=C/C(=C\\n1nccn1)CCOc1nnco1", "enthalpy_above_the_lowest_of_these_kcal_per_mol": 1.6}